Enthalpies of isomers, calculated (isolated molecules, 298.15 K):

C9H17O2P (±0.2 kcal/mol)

isomer: enthalpy above the lowest of these (kcal/mol)
- CP(C)(=O)[C@H]1CCC[C@H](C=O)C1: 0.0
- CP(C)(=O)[C@H]1CCC[C@@H](C=O)C1: 0.6

C13H13F3O2 (±0.3 kcal/mol)

- C=C[C@H](OC/C=C/O)c1ccc(C(F)(F)F)cc1: 2.5
- C=C[C@H](OC/C=C\O)c1ccc(C(F)(F)F)cc1: 0.0

C10H10N2O4 (±0.3 kcal/mol)

- Nc1ccc(COC(=O)/C=C/[N+](=O)[O-])cc1: 0.0
- Nc1ccc(COC(=O)/C=C\[N+](=O)[O-])cc1: 4.6

C11H14O4S (±0.3 kcal/mol)

- C[S@](=O)[C@H](O)CC(=O)COc1ccccc1: 1.3
- C[S@](=O)[C@@H](O)CC(=O)COc1ccccc1: 0.0

C14H18ClFN4O (±0.3 kcal/mol)

- CN/C(=N\C1(Cl)CCCCC1)c1cc(F)nc(C(C)=O)n1: 0.0
- CN/C(=N/C1(Cl)CCCCC1)c1cc(F)nc(C(C)=O)n1: 1.0

C8H14OSi (±0.2 kcal/mol)

- O=C[C@H]([SiH3])/C=C/C1CCC1: 0.0
- O=C[C@H]([SiH3])/C=C\C1CCC1: 0.4

C3H3F2NO2 (±0.18 kcal/mol)

- O=[N+]([O-])/C=C\C(F)F: 2.4
- O=[N+]([O-])/C=C/C(F)F: 0.0

C5H10FNO3 (±0.5 kcal/mol)

- CN(C)[C@H](O)C(=O)OCF: 21.1
- CN(C)COC(=O)[C@H](O)F: 17.1
- NC(=O)C[C@H](O)[C@@H](O)CF: 0.0
- CC(=O)NCOCOCF: 16.2